# Enthalpies of isomers (computed, gas phase, 298.15 K, ±0.2 kcal/mol)

## C12H21NO

isomer,enthalpy above the lowest of these (kcal/mol)
CCO[C@@H]1C[C@@]23CCC[C@@H]2NCC[C@@H]13,0.0
CCO[C@@H]1C[C@@]23CCC[C@H]2NCC[C@@H]13,6.4
CCO[C@@H]1C[C@]23CCC[C@@H]2NCC[C@@H]13,39.4

## C11H19BrN4

isomer,enthalpy above the lowest of these (kcal/mol)
NCc1cn(CC[C@@H]2NCCC[C@@H]2Br)cn1,0.0
NCc1cn(CC[C@@H]2NCCC[C@H]2Br)cn1,1.5

## C10H11ClO2

isomer,enthalpy above the lowest of these (kcal/mol)
CO/C=C\OCc1ccc(Cl)cc1,0.0
CO/C=C/OCc1ccc(Cl)cc1,0.9

## C6H9FO

isomer,enthalpy above the lowest of these (kcal/mol)
C=CC[C@@H]1O[C@H]1CF,0.0
C=CC[C@@H]1O[C@@H]1CF,1.1

## C8H8O2

isomer,enthalpy above the lowest of these (kcal/mol)
C=C(/C=C\O)c1ccco1,0.0
C=C(/C=C/O)c1ccco1,1.7

## C9H17NO2

isomer,enthalpy above the lowest of these (kcal/mol)
COC(=O)C/N=C/CC(C)(C)C,0.0
COC(=O)C/N=C\CC(C)(C)C,3.1